**Bond lengths and angles (calculated, gas phase, atoms numbered as in the SMILES, hydrogens last)**

C#C/C=C\N(C)C[Si](C)(C)C

| bond | length (Å) |
| --- | --- |
| C1#C2 | 1.212 |
| C2-C3 | 1.419 |
| C3=C4 | 1.360 |
| C4-N5 | 1.356 |
| N5-C6 | 1.445 |
| N5-C7 | 1.461 |
| C7-Si8 | 1.896 |
| Si8-C9 | 1.872 |
| Si8-C10 | 1.868 |
| Si8-C11 | 1.862 |

| angle | value (degrees) |
| --- | --- |
| C1-C2-C3 | 175.6 |
| C2-C3-C4 | 129.6 |
| C3-C4-N5 | 131.6 |
| C4-N5-C6 | 119.1 |
| C4-N5-C7 | 122.7 |
| C6-N5-C7 | 115.9 |
| N5-C7-Si8 | 113.1 |
| C7-Si8-C9 | 109.0 |
| C7-Si8-C10 | 107.3 |
| C7-Si8-C11 | 110.2 |
| C9-Si8-C10 | 109.9 |
| C9-Si8-C11 | 109.0 |
| C10-Si8-C11 | 111.3 |

CO[P@](=O)(O)OCS

| bond | length (Å) |
| --- | --- |
| C1-O2 | 1.437 |
| O2-P3 | 1.565 |
| P3=O4 | 1.460 |
| P3-O5 | 1.576 |
| P3-O6 | 1.578 |
| O6-C7 | 1.433 |
| C7-S8 | 1.796 |

| angle | value (degrees) |
| --- | --- |
| C1-O2-P3 | 117.4 |
| O2-P3-O4 | 117.2 |
| O2-P3-O5 | 102.0 |
| O2-P3-O6 | 102.6 |
| O4-P3-O5 | 115.0 |
| O4-P3-O6 | 114.6 |
| O5-P3-O6 | 103.5 |
| P3-O6-C7 | 118.6 |
| O6-C7-S8 | 113.5 |

C=CCc1ccc(C)cc1

| bond | length (Å) |
| --- | --- |
| C1=C2 | 1.332 |
| C2-C3 | 1.506 |
| C3-C4 | 1.502 |
| C4:C5 | 1.393 |
| C5:C6 | 1.390 |
| C6:C7 | 1.394 |
| C7-C8 | 1.503 |
| C7:C9 | 1.394 |
| C9:C10 | 1.390 |
| C10:C4 | 1.393 |

| angle | value (degrees) |
| --- | --- |
| C1-C2-C3 | 125.7 |
| C2-C3-C4 | 114.3 |
| C3-C4-C5 | 120.9 |
| C3-C4-C10 | 120.9 |
| C5-C4-C10 | 118.2 |
| C4-C5-C6 | 120.9 |
| C5-C6-C7 | 121.0 |
| C6-C7-C8 | 121.0 |
| C6-C7-C9 | 118.0 |
| C8-C7-C9 | 121.0 |
| C7-C9-C10 | 121.0 |
| C9-C10-C4 | 120.9 |

COC(=O)OC(=O)[C@H]1S[C@H](O)CC[C@H]1C(=O)OC(C)=O

| bond | length (Å) |
| --- | --- |
| C1-O2 | 1.438 |
| O2-C3 | 1.318 |
| C3=O4 | 1.190 |
| C3-O5 | 1.384 |
| O5-C6 | 1.368 |
| C6=O7 | 1.195 |
| C6-C8 | 1.507 |
| C8-S9 | 1.810 |
| S9-C10 | 1.822 |
| C10-O11 | 1.413 |
| C10-C12 | 1.516 |
| C12-C13 | 1.525 |
| C13-C14 | 1.527 |
| C14-C15 | 1.518 |
| C15=O16 | 1.192 |
| C15-O17 | 1.375 |
| O17-C18 | 1.399 |
| C18-C19 | 1.493 |
| C18=O20 | 1.188 |
| C14-C8 | 1.534 |

| angle | value (degrees) |
| --- | --- |
| C1-O2-C3 | 113.7 |
| O2-C3-O4 | 127.9 |
| O2-C3-O5 | 108.6 |
| O4-C3-O5 | 123.4 |
| C3-O5-C6 | 114.0 |
| O5-C6-O7 | 122.7 |
| O5-C6-C8 | 110.0 |
| O7-C6-C8 | 127.2 |
| C6-C8-S9 | 108.4 |
| C6-C8-C14 | 114.6 |
| S9-C8-C14 | 111.9 |
| C8-S9-C10 | 96.0 |
| S9-C10-O11 | 111.9 |
| S9-C10-C12 | 112.8 |

COC(=O)OC(=O)[C@H]1S[C@H](O)CC[C@@H]1C(=O)OC(C)=O

| bond | length (Å) |
| --- | --- |
| C1-O2 | 1.435 |
| O2-C3 | 1.323 |
| C3=O4 | 1.191 |
| C3-O5 | 1.372 |
| O5-C6 | 1.374 |
| C6=O7 | 1.191 |
| C6-C8 | 1.508 |
| C8-S9 | 1.823 |
| S9-C10 | 1.817 |
| C10-O11 | 1.409 |
| C10-C12 | 1.516 |
| C12-C13 | 1.523 |
| C13-C14 | 1.536 |
| C14-C15 | 1.507 |
| C15=O16 | 1.194 |
| C15-O17 | 1.377 |
| O17-C18 | 1.394 |
| C18-C19 | 1.493 |
| C18=O20 | 1.190 |
| C14-C8 | 1.520 |

| angle | value (degrees) |
| --- | --- |
| C1-O2-C3 | 113.5 |
| O2-C3-O4 | 127.5 |
| O2-C3-O5 | 107.0 |
| O4-C3-O5 | 125.4 |
| C3-O5-C6 | 117.9 |
| O5-C6-O7 | 124.2 |
| O5-C6-C8 | 109.9 |
| O7-C6-C8 | 125.9 |
| C6-C8-S9 | 106.4 |
| C6-C8-C14 | 111.0 |
| S9-C8-C14 | 111.5 |
| C8-S9-C10 | 97.6 |
| S9-C10-O11 | 112.4 |
| S9-C10-C12 | 112.4 |

COC(=O)OC(=O)[C@H]1S[C@@H](O)CC[C@@H]1C(=O)OC(C)=O

| bond | length (Å) |
| --- | --- |
| C1-O2 | 1.435 |
| O2-C3 | 1.323 |
| C3=O4 | 1.191 |
| C3-O5 | 1.373 |
| O5-C6 | 1.373 |
| C6=O7 | 1.191 |
| C6-C8 | 1.509 |
| C8-S9 | 1.821 |
| S9-C10 | 1.831 |
| C10-O11 | 1.401 |
| C10-C12 | 1.509 |
| C12-C13 | 1.524 |
| C13-C14 | 1.536 |
| C14-C15 | 1.507 |
| C15=O16 | 1.194 |
| C15-O17 | 1.376 |
| O17-C18 | 1.394 |
| C18-C19 | 1.493 |
| C18=O20 | 1.190 |
| C14-C8 | 1.521 |

| angle | value (degrees) |
| --- | --- |
| C1-O2-C3 | 113.5 |
| O2-C3-O4 | 127.6 |
| O2-C3-O5 | 106.9 |
| O4-C3-O5 | 125.4 |
| C3-O5-C6 | 117.9 |
| O5-C6-O7 | 124.3 |
| O5-C6-C8 | 109.9 |
| O7-C6-C8 | 125.7 |
| C6-C8-S9 | 106.8 |
| C6-C8-C14 | 110.9 |
| S9-C8-C14 | 111.0 |
| C8-S9-C10 | 96.4 |
| S9-C10-O11 | 108.2 |
| S9-C10-C12 | 111.2 |